**Electron affinities of radicals, computed (isolated molecules, 298.15 K, ±0.5 kcal/mol)**

radical	anion	electron affinity (kcal/mol)
C[CH]C(=O)OCC(C)=O	C[CH-]C(=O)OCC(C)=O	44.5
CCC(=O)O[CH]C(C)=O	CCC(=O)O[CH-]C(C)=O	45.7
[CH2]C(=O)COC(=O)CC	[CH2-]C(=O)COC(=O)CC	48.7
[O]C1CC(C2CC2)CO1	[O-]C1CC(C2CC2)CO1	54.1
COCNC(=O)NC[S]	COCNC(=O)NC[S-]	60.6
COCNC(=O)[N]CS	COCNC(=O)[N-]CS	64.0
COC[N]C(=O)NCS	COC[N-]C(=O)NCS	65.0